Computed electron affinities of radicals (gas phase, 298.15 K, machine-learned potential, ±0.5 kcal/mol):

radical: anion; electron affinity (kcal/mol)
C=C(C[NH])COC=CN(C)C: C=C(C[NH-])COC=CN(C)C; 24.0
C=C(C[NH])COC=CS(C)=O: C=C(C[NH-])COC=CS(C)=O; 37.9
[CH2]S(=O)C=COCC(=C)CN: C=C(CN)COC=CS([CH2-])=O; 44.3
C=C(C[NH])COC=C[N+](=O)[O-]: C=C(C[NH-])COC=C[N+](=O)[O-]; 38.1
C=C(C[O])COC=Cc1cccs1: C=C(C[O-])COC=Cc1cccs1; 56.2
C=C(COC=CB([O])O)[N+](=O)[O-]: C=C(COC=CB([O-])O)[N+](=O)[O-]; 78.0
C=C(COC=CB([O])O)c1ccc(OC)cc1: C=C(COC=CB([O-])O)c1ccc(OC)cc1; 66.8